Conformers of NS(=O)(=O)[C@H]1C[C@H](/C=N/c2cnncn2)C[C@@H]1CCO, computed (gas phase, atoms numbered as in the SMILES, hydrogens last, ±0.004 eV)

| conformer | shape | energy above the lowest (eV) |
| --- | --- | --- |
| 1 | H21-N1-S2-O3 -3°; N1-S2-C5-C6 66°; C6-C7-C8-N9 -2°; C8-N9-C10-C11 -145°; C16-C17-C18-C19 168°; hydrogen bond O20-H···O3 1.92 Å | 0.000 |
| 2 | H21-N1-S2-O3 -4°; N1-S2-C5-C6 -58°; C6-C7-C8-N9 -3°; C8-N9-C10-C11 -148°; C16-C17-C18-C19 171°; hydrogen bond O20-H···O3 1.95 Å | 0.065 |
| 3 | H21-N1-S2-O3 6°; N1-S2-C5-C6 -59°; C6-C7-C8-N9 -117°; C8-N9-C10-C11 -145°; C16-C17-C18-C19 172°; hydrogen bond O20-H···O4 1.96 Å | 0.075 |
| 4 | H21-N1-S2-O3 -127°; N1-S2-C5-C6 178°; C6-C7-C8-N9 17°; C8-N9-C10-C11 -128°; C16-C17-C18-C19 -52°; hydrogen bond O20-H···N15 2.00 Å | 0.084 |
| 5 | H21-N1-S2-O3 -32°; N1-S2-C5-C6 173°; C6-C7-C8-N9 -117°; C8-N9-C10-C11 143°; C16-C17-C18-C19 173°; hydrogen bond N1-H···O20 2.14 Å | 0.089 |